**Computed geometry (gas phase, Å, at the energy minimum)**

18
C6H5N5OS
C 3.0766 0.2760 0.9740
N -3.5063 -1.5267 0.6813
N -2.7659 -1.7696 -0.3000
C -1.9682 -0.6822 -0.5944
O -3.2317 -0.1952 1.1231
H -1.3866 -1.3041 -2.5300
C 2.4527 1.5070 1.2051
C -0.9939 -0.7038 -1.7115
C 1.3177 -0.2808 -0.2940
H 2.8955 2.2685 1.8295
N 0.6943 0.8818 -0.1111
C -2.2850 0.2723 0.3125
H -0.7862 0.2995 -2.0696
N 1.2806 1.7969 0.6657
H -1.9202 1.2680 0.4818
S 0.5783 -1.5067 -1.2914
H 4.0388 0.0400 1.4096
N 2.5096 -0.6409 0.2193

Structure: c1cnc(SCc2conn2)nn1